**Conformers, computed (isolated molecules, atoms numbered as in the SMILES, hydrogens last, machine-learned potential, ±0.1 kcal/mol)**

**CC(C)c1c[nH]c2cc(C(C)(C)C)ccc12**

conformer,shape,relative energy (kcal/mol)
1,C1-C2-C4-C5 -14°; C8-C9-C10-C11 -121°,0.00
2,C1-C2-C4-C5 118°; C8-C9-C10-C11 -119°,0.48
3,C1-C2-C4-C5 -111°; C8-C9-C10-C11 -60°,0.59
4,C1-C2-C4-C5 118°; C8-C9-C10-C11 -179°,1.08

**CC(C)c1c[nH]c2cc(CN)ccc12**

conformer,shape,relative energy (kcal/mol)
1,C1-C2-C4-C5 -110°; C8-C9-C10-N11 -28°; C9-C10-N11-H27 176°,0.00
2,C1-C2-C4-C5 -109°; C8-C9-C10-N11 -131°; C9-C10-N11-H27 -179°,0.30
3,C1-C2-C4-C5 118°; C8-C9-C10-N11 -100°; C9-C10-N11-H27 -59°,0.48
4,C1-C2-C4-C5 -119°; C8-C9-C10-N11 -30°; C9-C10-N11-H27 176°,0.51
5,C1-C2-C4-C5 66°; C8-C9-C10-N11 -101°; C9-C10-N11-H27 -60°,1.19